Computed bonds broken and formed (isolated molecules, 298.15 K, bond dissociation enthalpies in kcal/mol, ±0.5 kcal/mol):

O=C1CC(O)CN1O + ClCl (chlorine) -> O=C1CC(O)(Cl)CN1O + Cl (hydrogen chloride); broken C-H in O=C1CC(O)CN1O 96.1, Cl-Cl in ClCl (chlorine) 57.8; formed C-Cl in O=C1CC(O)(Cl)CN1O 82.3, H-Cl in Cl (hydrogen chloride) 103.0; ΔH 153.9 - 185.3 = -31.4 kcal/mol